Effects of one substituent, calculated (isolated molecules, 298.15 K, ±2 kJ/mol):

**Bond dissociation enthalpy**

substituent: molecule, product, bond dissociation enthalpy (kJ/mol)
- methylsulfonyl: CS(=O)(=O)N1CCC(C(N)=O)CC1=O, CS(=O)(=O)N1C[CH]C(C(N)=O)CC1=O + [H], 413.7
- hydroxy: NC(=O)C1CCN(O)C(=O)C1, NC(=O)C1[CH]CN(O)C(=O)C1 + [H], 422.5
- methyl: CN1CCC(C(N)=O)CC1=O, CN1C[CH]C(C(N)=O)CC1=O + [H], 420.4
- methoxy: CON1CCC(C(N)=O)CC1=O, CON1C[CH]C(C(N)=O)CC1=O + [H], 425.1
- dimethylamino: CN(C)N1CCC(C(N)=O)CC1=O, CN(C)N1C[CH]C(C(N)=O)CC1=O + [H], 419.0

- fluoro: NC(=O)COC(=O)c1cccc(F)c1, NC(=O)CO[C]=O + Fc1c[c]ccc1, 449.6
- vinyl: C=Cc1cccc(C(=O)OCC(N)=O)c1, C=Cc1c[c]ccc1 + NC(=O)CO[C]=O, 451.8
- amino: NC(=O)COC(=O)c1cccc(N)c1, NC(=O)CO[C]=O + Nc1c[c]ccc1, 452.7
- H: NC(=O)COC(=O)c1ccccc1, NC(=O)CO[C]=O + [c]1ccccc1, 451.7
- chloro: NC(=O)COC(=O)c1cccc(Cl)c1, NC(=O)CO[C]=O + Clc1c[c]ccc1, 449.1

**Deprotonation enthalpy**

substituent: molecule, product, deprotonation enthalpy (kJ/mol)
- methoxycarbonyl: COC(=O)COC(=O)c1cccc(C(F)(F)F)c1, COC(=O)[CH-]OC(=O)c1cccc(C(F)(F)F)c1, 1496.9
- acetyl: CC(=O)COC(=O)c1cccc(C(F)(F)F)c1, CC(=O)[CH-]OC(=O)c1cccc(C(F)(F)F)c1, 1472.4
- carboxy: O=C(O)COC(=O)c1cccc(C(F)(F)F)c1, O=C(O)[CH-]OC(=O)c1cccc(C(F)(F)F)c1, 1486.0
- nitro: O=C(OC[N+](=O)[O-])c1cccc(C(F)(F)F)c1, O=C(O[CH-][N+](=O)[O-])c1cccc(C(F)(F)F)c1, 1448.3
- carbamoyl: NC(=O)COC(=O)c1cccc(C(F)(F)F)c1, NC(=O)[CH-]OC(=O)c1cccc(C(F)(F)F)c1, 1509.1